## Bonds broken and formed, calculated (gas phase, 298.15 K, bond dissociation enthalpies in kJ/mol, ±2 kJ/mol)

COc1cocc1N(C)C + ClCl -> Cl + CN(C)c1cocc1OCCl: ΔH -126.5 kJ/mol
  broken: H-C in COc1cocc1N(C)C 411.0, Cl-Cl in ClCl 242.0
  formed: H-Cl in Cl 431.1, C-Cl in CN(C)c1cocc1OCCl 348.4